Enthalpies of isomers, computed (gas phase, 298.15 K)

C11H13N (±0.9 kJ/mol)

isomer	ΔH relative to the lowest isomer listed (kJ/mol)
C=Cc1cccc(/C=C\CN)c1	7.7
C=Cc1cccc(/C=C/CN)c1	0.0

C6H9NO2 (±0.8 kJ/mol)

isomer	ΔH relative to the lowest isomer listed (kJ/mol)
CC(=O)NC/C=C/C=O	0.0
CC(=O)NC/C=C\C=O	6.5

C9H16O2 (±0.9 kJ/mol)

isomer	ΔH relative to the lowest isomer listed (kJ/mol)
CC(=O)[C@H]1CCC[C@@H](CO)C1	0.0
CC(=O)[C@H]1CCC[C@H](CO)C1	0.3

C11H16N7O3PS2 (±1.4 kJ/mol)

isomer	ΔH relative to the lowest isomer listed (kJ/mol)
CN(/C=N\O)c1cnc(NS(=O)(=O)c2cc([P@](C)CN)ns2)cn1	10.8
CN(/C=N/O)c1cnc(NS(=O)(=O)c2cc([P@](C)CN)ns2)cn1	0.0

C6H9F3O5 (±3 kJ/mol)

isomer	ΔH relative to the lowest isomer listed (kJ/mol)
CO[C@](O)(CCC(=O)O)OC(F)(F)F	0.0
COC(=O)C[C@H](O)[C@H](O)OC(F)(F)F	29.9
O=C(O)CCOCOCOC(F)(F)F	76.2
COC(=O)[C@](O)(COC(F)(F)F)OC	99.5
O=C(OCCCO)OCOC(F)(F)F	61.9

C6H4F3NO2 (±0.9 kJ/mol)

isomer	ΔH relative to the lowest isomer listed (kJ/mol)
N#CCC(=O)/C=C\OC(F)(F)F	6.9
N#CCC(=O)/C=C/OC(F)(F)F	0.0